Calculated electron affinities of radicals (isolated molecules, 298.15 K, machine-learned potential, ±0.5 kcal/mol)

radical	anion	electron affinity (kcal/mol)
[CH2]C(=O)C1CC(Cc2ccccc2)CCC1=O	[CH2-]C(=O)C1CC(Cc2ccccc2)CCC1=O	55.2
CC(=O)[C]1CC(Cc2ccccc2)CCC1=O	CC(=O)[C-]1CC(Cc2ccccc2)CCC1=O	62.1
CC(=O)C1CC(Cc2ccccc2)C[CH]C1=O	CC(=O)C1CC(Cc2ccccc2)C[CH-]C1=O	49.3
[CH2]C(=O)OCCC1CCC1	[CH2-]C(=O)OCCC1CCC1	41.4
CC(C)[C](CN(C)C)C(=O)O	CC(C)[C-](CN(C)C)C(=O)O	40.2
CC(C)C(CN(C)C)C([O])=O	CC(C)C(CN(C)C)C(=O)[O-]	74.2
[CH2]C(=O)NC1OC1CN	[CH2-]C(=O)NC1OC1CN	46.8
CC(=O)[N]C1OC1CN	CC(=O)[N-]C1OC1CN	71.7
CSC([N]C(=O)c1ccccc1)C(F)(F)F	CSC([N-]C(=O)c1ccccc1)C(F)(F)F	81.8